Calculated bonds broken and formed (gas phase, 298.15 K, bond dissociation enthalpies in kcal/mol, ±0.5 kcal/mol):

N#CC(CCl)CC1CO1 + chlorine (ClCl) → dichloromethane (ClCCl) + N#CC(Cl)CC1CO1: ΔH -13.4 kcal/mol
  broken: C-C in N#CC(CCl)CC1CO1 79.7, Cl-Cl in chlorine (ClCl) 57.8
  formed: C-Cl in dichloromethane (ClCCl) 78.8, C-Cl in N#CC(Cl)CC1CO1 72.1